Isomers, calculated (isolated molecules, 298.15 K):

C7H9NO3 (±2 kJ/mol)

isomer                ΔH relative to the lowest isomer listed (kJ/mol)
COc1ccc(NC(C)=O)o1    34.9
CN(C)c1ccc(C(=O)O)o1  0.0

C16H22N2O5 (±1.4 kJ/mol)

isomer                                            ΔH relative to the lowest isomer listed (kJ/mol)
CO[C@@]1(C(=O)Nc2ccc(C)cc2)CNOC[C@@H](C(=O)CO)C1  3.2
CO[C@@]1(C(=O)Nc2ccc(C)cc2)CNOC[C@H](C(=O)CO)C1   0.0

C11H16 (±0.9 kJ/mol)

isomer                      ΔH relative to the lowest isomer listed (kJ/mol)
C#C[C@@H]1CCCC[C@H]1C1CC1   1.6
C#C[C@@H]1CCCC[C@@H]1C1CC1  0.0

C13H22O (±1 kJ/mol)

isomer                              ΔH relative to the lowest isomer listed (kJ/mol)
C1CC[C@@]23OCCC[C@H]2CCC[C@@H]3C1   53.4
C1CC[C@@]23OCCC[C@@H]2CCC[C@H]3C1   9.5
C1CC[C@@]23OCCC[C@H]2CCC[C@H]3C1    3.3
C1CC[C@@]23OCCC[C@@H]2CCC[C@@H]3C1  0.0